# Conformers (calculated, gas phase, atoms numbered as in the SMILES, hydrogens last, from a machine-learned potential, ±0.1 kcal/mol)

## C=C(CO/C=C/C(F)(F)F)Oc1ccccc1

conformer  shape                                                                                       ΔE (kcal/mol)
1          C1-C2-C3-O4 -1°; C2-C3-O4-C5 180°; C3-O4-C5-C6 0°; C5-C6-C7-F8 120°; C1-C2-O11-C12 -2°      0.00
2          C1-C2-C3-O4 114°; C2-C3-O4-C5 176°; C3-O4-C5-C6 2°; C5-C6-C7-F8 0°; C1-C2-O11-C12 -8°       0.19
3          C1-C2-C3-O4 -118°; C2-C3-O4-C5 64°; C3-O4-C5-C6 -168°; C5-C6-C7-F8 120°; C1-C2-O11-C12 12°  0.94
4          C1-C2-C3-O4 119°; C2-C3-O4-C5 -64°; C3-O4-C5-C6 165°; C5-C6-C7-F8 -1°; C1-C2-O11-C12 -13°   0.96
5          C1-C2-C3-O4 122°; C2-C3-O4-C5 174°; C3-O4-C5-C6 2°; C5-C6-C7-F8 -121°; C1-C2-O11-C12 136°   1.61

## C#CC[C@@](C)(C[C@@H](N)CCO)C1(SC)CSC1

conformer  shape                                                                                                                       ΔE (kcal/mol)
1          C2-C3-C4-C5 -61°; C3-C4-C6-C7 167°; C4-C6-C7-N8 66°; C6-C7-N8-H27 60°; C6-C7-C9-C10 174°                                    0.00
2          C2-C3-C4-C5 -37°; C3-C4-C6-C7 -54°; C4-C6-C7-N8 83°; C6-C7-N8-H27 -81°; C6-C7-C9-C10 179°                                   1.39
3          C2-C3-C4-C5 59°; C3-C4-C6-C7 -82°; C4-C6-C7-N8 65°; C6-C7-N8-H27 -178°; C6-C7-C9-C10 70°                                    1.55
4          C2-C3-C4-C5 -41°; C3-C4-C6-C7 -59°; C4-C6-C7-N8 91°; C6-C7-N8-H27 168°; C6-C7-C9-C10 72°                                    1.75
5          C2-C3-C4-C5 58°; C3-C4-C6-C7 -81°; C4-C6-C7-N8 -75°; C6-C7-N8-H27 -58°; C6-C7-C9-C10 166°; hydrogen bond O11-H···N8 1.98 Å  2.34

## C#CC[C@@](C)(C[C@H](N)CCO)C1(SC)CSC1

conformer  shape                                                                                                                         ΔE (kcal/mol)
1          C2-C3-C4-C5 178°; C3-C4-C6-C7 -75°; C4-C6-C7-N8 -91°; C6-C7-N8-H27 -179°; C6-C7-C9-C10 -77°                                   0.00
2          C2-C3-C4-C5 -64°; C3-C4-C6-C7 71°; C4-C6-C7-N8 -61°; C6-C7-N8-H27 -174°; C6-C7-C9-C10 -67°                                    0.81
3          C2-C3-C4-C5 -56°; C3-C4-C6-C7 -172°; C4-C6-C7-N8 -148°; C6-C7-N8-H27 -68°; C6-C7-C9-C10 46°; hydrogen bond N8-H···O11 2.24 Å  1.70
4          C2-C3-C4-C5 26°; C3-C4-C6-C7 -88°; C4-C6-C7-N8 -174°; C6-C7-N8-H27 171°; C6-C7-C9-C10 178°                                    2.19
5          C2-C3-C4-C5 177°; C3-C4-C6-C7 175°; C4-C6-C7-N8 -168°; C6-C7-N8-H27 68°; C6-C7-C9-C10 77°                                     2.37